## Conformers, computed (isolated molecules, atoms numbered as in the SMILES, hydrogens last, ±0.1 kcal/mol)

### C=C[C@@H]1C[C@@H]1CC(=O)N1C[C@H](O)[C@@H]2CCCC[C@@]21NO

| conformer | shape | relative energy (kcal/mol) |
| --- | --- | --- |
| 1 | C1-C2-C3-C4 -17°; C4-C5-C6-C7 86°; C5-C6-C7-O8 12°; C6-C7-N9-C10 2°; C10-C11-O12-H33 -173°; C11 on C13 axial; N19 on C18 axial; N9 on C18 equatorial; hydrogen bond O20-H···O8 1.74 Å | 0.00 |
| 2 | C1-C2-C3-C4 -153°; C4-C5-C6-C7 -161°; C5-C6-C7-O8 -32°; C6-C7-N9-C10 177°; C10-C11-O12-H33 -26°; C11 on C13 axial; N19 on C18 axial; N9 on C18 equatorial | 0.03 |
| 3 | C1-C2-C3-C4 -150°; C4-C5-C6-C7 108°; C5-C6-C7-O8 93°; C6-C7-N9-C10 12°; C10-C11-O12-H33 -178°; hydrogen bond N19-H···O8 2.11 Å | 0.89 |
| 4 | C1-C2-C3-C4 -16°; C4-C5-C6-C7 85°; C5-C6-C7-O8 -4°; C6-C7-N9-C10 7°; C10-C11-O12-H33 162°; hydrogen bond N19-H···O8 2.17 Å | 1.78 |
| 5 | C1-C2-C3-C4 148°; C4-C5-C6-C7 101°; C5-C6-C7-O8 77°; C6-C7-N9-C10 1°; C10-C11-O12-H33 72°; C11 on C13 axial; N19 on C18 axial; N9 on C18 equatorial; hydrogen bond O20-H···O8 1.73 Å | 3.29 |

### C=C[C@@H]1C[C@@H]1CC(=O)N1C[C@H](O)[C@@H]2CCCC[C@]21NO

| conformer | shape | relative energy (kcal/mol) |
| --- | --- | --- |
| 1 | C1-C2-C3-C4 -16°; C4-C5-C6-C7 -139°; C5-C6-C7-O8 -33°; C6-C7-N9-C10 -19°; C10-C11-O12-H33 -62°; C11 on C13 equatorial; N19 on C18 axial; N9 on C18 equatorial; hydrogen bond O20-H···O8 1.77 Å | 0.00 |
| 2 | C1-C2-C3-C4 -151°; C4-C5-C6-C7 97°; C5-C6-C7-O8 17°; C6-C7-N9-C10 -15°; C10-C11-O12-H33 -65°; C11 on C13 equatorial; N19 on C18 axial; N9 on C18 equatorial; hydrogen bond O12-H···O20 1.83 Å | 1.67 |
| 3 | C1-C2-C3-C4 -149°; C4-C5-C6-C7 -149°; C5-C6-C7-O8 -40°; C6-C7-N9-C10 -3°; C10-C11-O12-H33 -60°; C11 on C13 equatorial; N19 on C18 axial; N9 on C18 equatorial; hydrogen bond O12-H···O20 1.79 Å | 2.32 |
| 4 | C1-C2-C3-C4 -14°; C4-C5-C6-C7 -153°; C5-C6-C7-O8 1°; C6-C7-N9-C10 -179°; C10-C11-O12-H33 -60°; C11 on C13 equatorial; N19 on C18 axial; N9 on C18 equatorial | 2.73 |
| 5 | C1-C2-C3-C4 -16°; C4-C5-C6-C7 -153°; C5-C6-C7-O8 9°; C6-C7-N9-C10 -15°; C10-C11-O12-H33 -66°; hydrogen bond N19-H···O8 2.24 Å | 5.21 |

### O=C(O)N(O)[C@@H]1CCCOC1

| conformer | shape | relative energy (kcal/mol) |
| --- | --- | --- |
| 1 | O1-C2-O3-H12 2°; O1-C2-N4-O5 12°; C2-N4-O5-H13 -8°; C2-N4-C6-C7 -76°; N4 on C6 equatorial; hydrogen bond O5-H···O1 1.94 Å | 0.00 |
| 2 | O1-C2-O3-H12 -2°; O1-C2-N4-O5 -11°; C2-N4-O5-H13 7°; C2-N4-C6-C7 -160°; N4 on C6 equatorial; hydrogen bond O5-H···O1 1.94 Å | 0.15 |
| 3 | O1-C2-O3-H12 -174°; O1-C2-N4-O5 165°; C2-N4-O5-H13 123°; C2-N4-C6-C7 -166°; N4 on C6 equatorial; hydrogen bond O3-H···O5 1.91 Å | 2.00 |
| 4 | O1-C2-O3-H12 -2°; O1-C2-N4-O5 -11°; C2-N4-O5-H13 8°; C2-N4-C6-C7 53°; N4 on C6 equatorial; hydrogen bond O5-H···O1 1.94 Å | 2.03 |

### C1CC[C@@]23OCCCN[C@@H]2[C@H]3OC1

| conformer | shape | relative energy (kcal/mol) |
| --- | --- | --- |
| 1 | differs in other angles | 0.00 |
| 2 | differs in other angles | 1.75 |
| 3 | differs in other angles | 4.30 |
| 4 | differs in other angles | 5.06 |
| 5 | differs in other angles | 5.80 |

### C1CC[C@@]23OCCCN[C@H]2[C@@H]3OC1

| conformer | shape | relative energy (kcal/mol) |
| --- | --- | --- |
| 1 | differs in other angles | 0.00 |
| 2 | differs in other angles | 1.04 |
| 3 | differs in other angles | 3.39 |

### CCc1ncccc1Cl

| conformer | shape | relative energy (kcal/mol) |
| --- | --- | --- |
| 1 | C1-C2-C3-N4 94° | 0.00 |
| 2 | C1-C2-C3-N4 0° | 0.30 |